Computed vibrations (isolated molecules, harmonic):

**FN1CCC(S)CC1, C5H10FNS**

Harmonic vibrations (cm^-1): 103, 198, 234, 259, 259, 320, 357, 408, 461, 491, 561, 737, 809, 818, 910, 924, 944, 954, 1013, 1037, 1060, 1124, 1156, 1166, 1196, 1271, 1291, 1298, 1310, 1322, 1360, 1377, 1384, 1395, 1478, 1492, 1507, 1528, 2694, 2992, 2996, 3036, 3049, 3054, 3111, 3113, 3118, 3119
Zero-point energy: 394 kJ/mol
Entropy at 298.15 K (vibrations below 60 cm^-1 counted as 60): 366.3 J/(mol K)
Rotational constants (GHz): 4.513, 0.907, 0.793

**CCC[C@@H](C)c1ccccc1Cl, C11H15Cl**

Harmonic vibrations (cm^-1): 17, 61, 77, 129, 151, 190, 204, 242, 246, 266, 304, 371, 418, 422, 472, 500, 571, 582, 687, 740, 754, 770, 782, 878, 881, 896, 950, 966, 998, 1009, 1047, 1054, 1070, 1080, 1104, 1143, 1148, 1176, 1183, 1228, 1257, 1295, 1304, 1312, 1336, 1362, 1390, 1402, 1414, 1418, 1475, 1488, 1500, 1501, 1504, 1508, 1515, 1517, 1617, 1643, 3010, 3030, 3033, 3033, 3046, 3070, 3081, 3106, 3111, 3114, 3117, 3177, 3192, 3204, 3215
Zero-point energy: 610 kJ/mol
Entropy at 298.15 K (vibrations below 60 cm^-1 counted as 60): 462.8 J/(mol K)
Rotational constants (GHz): 0.932, 0.586, 0.518

**C#CC[P@@](CO)[C@@]1(Cl)C[C@@H]2NCCC[C@@H]21, C11H17ClNOP**

Harmonic vibrations (cm^-1): 35, 50, 77, 92, 114, 148, 166, 185, 197, 207, 216, 240, 290, 324, 329, 373, 405, 422, 435, 441, 456, 489, 501, 636, 639, 648, 661, 697, 719, 752, 780, 824, 841, 848, 881, 896, 920, 945, 963, 969, 999, 1022, 1062, 1073, 1080, 1100, 1131, 1149, 1174, 1178, 1209, 1224, 1230, 1254, 1274, 1282, 1289, 1317, 1332, 1345, 1360, 1379, 1390, 1393, 1414, 1450, 1469, 1477, 1480, 1492, 1501, 1514, 2174, 3000, 3019, 3025, 3032, 3043, 3052, 3056, 3065, 3076, 3087, 3088, 3096, 3108, 3138, 3464, 3509, 3783
Zero-point energy: 698 kJ/mol
Entropy at 298.15 K (vibrations below 60 cm^-1 counted as 60): 526.3 J/(mol K)
Rotational constants (GHz): 0.761, 0.394, 0.322

**C#CC[P@@](CO)[C@@]1(Cl)C[C@@H]2NCCC[C@H]21, C11H17ClNOP**

Harmonic vibrations (cm^-1): 41, 53, 74, 93, 114, 127, 149, 176, 193, 222, 241, 273, 288, 319, 332, 348, 384, 406, 424, 436, 466, 489, 526, 562, 638, 653, 662, 700, 746, 786, 801, 811, 827, 854, 899, 905, 925, 961, 972, 973, 1006, 1030, 1064, 1074, 1099, 1146, 1162, 1166, 1173, 1186, 1194, 1196, 1220, 1227, 1252, 1264, 1295, 1312, 1327, 1341, 1372, 1376, 1420, 1421, 1443, 1459, 1461, 1477, 1486, 1493, 1500, 1510, 2165, 2952, 2961, 3027, 3031, 3041, 3043, 3046, 3070, 3086, 3090, 3096, 3102, 3103, 3137, 3458, 3504, 3794
Zero-point energy: 698 kJ/mol
Entropy at 298.15 K (vibrations below 60 cm^-1 counted as 60): 529.1 J/(mol K)
Rotational constants (GHz): 0.834, 0.298, 0.280